## Enthalpies of isomers, computed (isolated molecules, 298.15 K, machine-learned potential, ±0.8 kJ/mol)

### C6H6O4

isomer: ΔH relative to the lowest isomer listed (kJ/mol)
O=C[C@H]1C[C@H](C=O)C(=O)O1: 0.0
O=C[C@H]1C[C@@H](C=O)C(=O)O1: 0.6

### C12H11N3O2

N#Cc1ccc([C@H]2C(=O)NC(=O)[C@@H]2CN)cc1: 0.0
N#Cc1ccc([C@H]2C(=O)NC(=O)[C@H]2CN)cc1: 8.3

### C9H10O

C#CCC(=O)/C(C)=C/C=C: 0.0
C#CCC(=O)/C(C)=C\C=C: 11.6